Computed tautomers (gas phase, 298.15 K, from a machine-learned potential, ±0.9 kcal/mol)

tautomer A	tautomer B	ΔH (A to B) (kcal/mol)	ΔG (A to B) (kcal/mol)	B at equilibrium (%)
CC(=O)NCSc1cccc([Si](C)(C)C)c1C(C)C	CC(O)=NCSc1cccc([Si](C)(C)C)c1C(C)C	12.1	12.9	<1
CC(=O)NCSc1cccc([Si](C)(C)C)c1C(C)C	C=C(O)NCSc1cccc([Si](C)(C)C)c1C(C)C	26.5	27.0	<1
CC(=O)NCc1cccc(C(CN)C(CF)n2cnnn2)c1	C=C(O)NCc1cccc(C(CN)C(CF)n2cnnn2)c1	28.5	28.5	<1
CC(=O)NCc1cccc(C(CN)C(CF)n2cnnn2)c1	CC(O)=NCc1cccc(C(CN)C(CF)n2cnnn2)c1	15.2	14.1	<1